## Calculated geometry (gas phase, Å, at the energy minimum)

49
C16H25F3N2O3
H -2.3001 0.3836 1.1834
O 1.5739 0.4037 0.7645
C -2.4244 -1.4030 -1.0267
C 0.7321 0.7403 -0.4071
H 2.5500 1.0609 -1.5903
O 0.0555 -1.4343 3.0027
H -2.3793 -3.4794 -1.5762
C -1.0030 4.1762 -0.8403
C -1.2917 0.3731 1.5837
F 3.7659 0.2182 0.3815
H -1.6996 4.6192 -1.5509
N -1.6487 -0.1446 -0.9791
C 1.6192 0.5016 -1.6261
C -0.8885 2.6708 -1.0478
F 3.0223 0.8855 2.2784
H -0.0356 4.6633 -0.9657
H -0.0804 -1.0363 -2.3985
H -2.6188 -1.6886 0.0069
C 0.0423 2.0406 -0.0050
H -1.3453 0.1753 2.6470
O 1.0340 -2.3703 1.2091
H 0.1182 1.8971 2.1448
H -0.1954 -3.2610 -0.4143
C 0.2445 -1.5774 1.6734
H 0.8258 2.7765 0.1761
C -0.6318 1.7572 1.3682
H -0.4999 2.4829 -2.0532
H -1.3622 4.4064 0.1633
H -1.5475 0.2095 -1.9223
H 2.2088 -1.4098 -2.5418
C -1.7813 -2.5872 -1.7694
H 1.9379 -2.0859 3.5830
H 0.6524 -2.0414 4.8218
H -1.8725 2.2129 -0.9942
C 0.8899 -2.2836 3.7919
N -0.5874 -0.7676 0.9534
H -1.8361 -2.3963 -2.8455
H -1.4050 2.5082 1.5418
C -0.3060 -2.8150 -1.3979
C 0.3244 -1.4376 -1.4590
C 2.7840 0.9149 0.9692
H -3.3856 -1.1645 -1.4818
H 0.6761 -3.3289 3.5851
F 2.9336 2.1835 0.5596
C -0.3040 -0.4503 -0.4498
C 1.7856 -1.0412 -1.6082
H 2.4068 -1.3690 -0.7811
H 0.1570 -3.4869 -2.1227
H 1.0897 0.7986 -2.5341

Structure: CC[C@H]1CCN(C(=O)OC)[C@]23NCCC[C@@H]2CC[C@@]13OC(F)(F)F

49
C16H25F3N2O3
H -1.9397 -2.3513 -1.3302
H 1.0172 -1.8702 1.9809
C -0.4900 -0.8006 -1.8065
C 0.4077 0.8584 -0.2254
H -1.0095 0.7006 -3.2837
H -0.2336 -1.0508 2.8855
H 0.4322 -0.8868 -2.3888
O -0.7406 1.3556 0.5609
C 1.6284 0.9646 0.6788
C -1.1543 -2.1415 -2.0511
H 4.0549 3.2744 1.6085
H 0.6215 -3.0590 -2.8347
C -1.2308 2.5908 0.5103
F -0.3186 3.5534 0.3331
C 0.8699 -2.9401 -0.7053
F -2.1445 2.7626 -0.4579
O -2.6342 -0.6812 0.0569
H 0.6460 1.0588 2.5765
H -4.1062 0.4553 0.9763
C 0.1201 -0.6868 -0.3903
H 1.8911 -1.5118 0.2965
H 1.5824 2.9427 1.5439
H -1.8689 0.9114 -1.7527
H 0.3163 -3.2799 0.1778
H -1.5942 -2.1864 -3.0486
F -1.8493 2.8284 1.6635
H 2.2799 2.8732 -0.0599
C 1.2128 0.3091 2.0252
C 3.6256 2.2792 1.5049
H 4.2944 1.6905 0.8755
C -4.0103 -0.4192 0.3379
H 1.7697 -3.5485 -0.7902
C 0.2674 1.4057 -1.6420
O -2.3474 -0.9109 2.2726
C -0.9327 0.5991 -2.2018
H 2.4024 0.3714 0.1859
H 1.1680 1.1512 -2.2043
H -4.4702 -1.2720 0.8297
C -0.0036 -3.1554 -1.9443
H -0.3789 -4.1793 -1.9203
H -4.4703 -0.2394 -0.6281
C 0.3678 -0.9939 1.9845
H 3.6104 1.8240 2.4945
H 2.1055 0.0944 2.6139
C 2.2294 2.3508 0.8979
H 0.1434 2.4837 -1.6786
N 1.3120 -1.5379 -0.5302
C -1.8843 -0.8833 1.1539
N -0.5643 -1.1032 0.8494

Structure: CC[C@H]1CCN(C(=O)OC)[C@@]23NCCC[C@H]2CC[C@]13OC(F)(F)F

37
C12H17N3O4S
H 3.2467 -1.2169 -2.2410
H 1.3244 -2.9706 -0.4562
H -3.2844 2.6598 1.1427
O -3.1818 -1.0116 0.2007
H -1.4728 4.1358 -2.4759
O 1.0971 -0.7865 3.4477
C 1.0997 -1.4645 -1.9615
H 1.3564 0.8207 -0.2200
H 0.8956 1.1848 3.1589
S -2.3609 -0.0786 0.9048
H 0.8718 -0.3991 -2.0327
C 0.3568 0.2804 2.8880
H 2.3524 -1.5216 -3.7202
C 2.0484 -1.1298 0.3975
N 0.2439 0.2409 1.4433
N -1.3699 1.1637 -1.1928
H -0.6511 0.3198 3.2979
O -0.6243 -2.0647 1.3943
H -1.1284 -2.0849 -0.6537
C 1.0741 -1.9058 -0.4927
C -1.6942 3.3614 -1.7554
H 0.2884 -1.9748 -2.4854
C -0.3370 -1.7590 0.0108
H -2.9060 4.5991 -0.4728
C -2.1157 1.3656 -0.1171
C -2.4914 3.6162 -0.6398
C 1.5130 0.2633 0.7058
N -1.1416 2.1794 -2.0231
C -0.6760 -0.7008 0.9606
H 3.0147 -1.0457 -0.0996
H 2.2246 0.8189 1.3140
O -2.7553 0.4015 2.1974
H 0.6140 -1.5966 3.2594
H 2.2100 -1.6598 1.3340
C 2.4135 -1.7764 -2.6635
H 2.6523 -2.8381 -2.5884
C -2.7073 2.5744 0.2342

Structure: CC[C@H]1CCN(CO)[C@]2(S(=O)(=O)c3cccnn3)O[C@H]12

37
C12H17N3O4S
H -1.3918 0.3090 -2.8486
H -1.7245 -0.4106 1.3782
H -3.7787 0.2338 -1.7968
H 2.0775 2.1433 0.5448
H 1.0422 0.6310 -2.4727
S 0.9741 -0.1074 2.1550
H -3.9320 -0.1255 -0.0919
H -1.1045 1.7313 -1.8499
C -1.0395 0.6455 -1.8718
C 1.6505 1.9659 -0.4409
O -0.8629 1.4824 1.0143
C -3.3696 0.4731 -0.8125
C 1.6760 -1.6090 1.4902
H 2.4470 1.9106 -1.1782
N 0.8429 -2.3333 0.7581
C 0.4131 0.2262 -1.6819
C 2.9958 -1.9445 1.7735
H 3.6157 -1.2858 2.3630
C -3.5865 1.9520 -0.5141
C 0.1284 0.5020 0.6927
H -3.0717 2.5873 -1.2338
H 0.1432 3.1442 -0.1795
O 0.8294 3.0445 -0.8462
C -1.9094 0.0145 -0.7880
O 2.0779 0.7470 2.4837
C 3.4291 -3.1410 1.2478
H -1.9013 -1.0695 -0.9535
H 2.7969 -4.8099 0.0260
H -4.6473 2.1930 -0.5619
O 0.0043 -0.4473 3.1473
H 0.4853 -0.8638 -1.7142
H -3.2263 2.2146 0.4790
H 4.4320 -3.5073 1.4078
C 2.5212 -3.8682 0.4784
N 1.2719 -3.4784 0.2313
N 0.9812 0.6810 -0.4072
C -1.2896 0.1693 0.5726

Structure: CC[C@H]1CCN(CO)[C@@]2(S(=O)(=O)c3cccnn3)O[C@@H]12